## Conformers, calculated (gas phase, atoms numbered as in the SMILES, hydrogens last, ±0.1 kcal/mol)

### CO[C@@H]1C[C@H]1CC#N

conformer,shape,ΔE (kcal/mol)
1,C1-O2-C3-C4 152°; C4-C5-C6-C7 154°,0.00
2,C1-O2-C3-C4 -83°; C4-C5-C6-C7 35°,0.08
3,C1-O2-C3-C4 154°; C4-C5-C6-C7 38°,0.39
4,C1-O2-C3-C4 -81°; C4-C5-C6-C7 -81°,0.60
5,C1-O2-C3-C4 152°; C4-C5-C6-C7 -79°,0.66

### CO[C@@H]1C[C@H]1CC(=O)O

conformer,shape,ΔE (kcal/mol)
1,C1-O2-C3-C4 152°; C4-C5-C6-C7 157°; C5-C6-C7-O8 4°; C6-C7-O9-H19 -179°,0.00
2,C1-O2-C3-C4 151°; C4-C5-C6-C7 146°; C5-C6-C7-O8 -107°; C6-C7-O9-H19 -178°,0.91
3,C1-O2-C3-C4 -81°; C4-C5-C6-C7 -86°; C5-C6-C7-O8 -8°; C6-C7-O9-H19 179°,1.14
4,C1-O2-C3-C4 151°; C4-C5-C6-C7 -84°; C5-C6-C7-O8 -8°; C6-C7-O9-H19 179°,1.18
5,C1-O2-C3-C4 -83°; C4-C5-C6-C7 148°; C5-C6-C7-O8 -112°; C6-C7-O9-H19 -177°,1.37

### CO[C@@H]1C[C@H]1CF

conformer,shape,ΔE (kcal/mol)
1,C1-O2-C3-C4 152°; C4-C5-C6-F7 152°,0.00
2,C1-O2-C3-C4 152°; C4-C5-C6-F7 -76°,0.61
3,C1-O2-C3-C4 -82°; C4-C5-C6-F7 -78°,0.68